**Conformers, calculated (gas phase, atoms numbered as in the SMILES, hydrogens last, ±0.1 kcal/mol)**

**Nc1cccc(C=O)c1F**

| conformer | shape | relative energy (kcal/mol) |
| --- | --- | --- |
| 1 | H11-N1-C2-C3 -29°; C5-C6-C7-O8 0° | 0.00 |
| 2 | H11-N1-C2-C3 29°; C5-C6-C7-O8 -178° | 1.82 |

**Nc1cccc(CC[C@@H]2C[C@@H]3CCCS[C@@H]3S2)c1**

| conformer | shape | relative energy (kcal/mol) |
| --- | --- | --- |
| 1 | H19-N1-C2-C3 -27°; C5-C6-C7-C8 78°; C6-C7-C8-C9 58°; C7-C8-C9-C10 179°; C10 on C11 axial; S17 on C16 equatorial | 0.00 |
| 2 | H19-N1-C2-C3 -27°; C5-C6-C7-C8 113°; C6-C7-C8-C9 -58°; C7-C8-C9-C10 -63°; C10 on C11 axial; S17 on C16 equatorial | 0.91 |
| 3 | H19-N1-C2-C3 -27°; C5-C6-C7-C8 -101°; C6-C7-C8-C9 -177°; C7-C8-C9-C10 -177°; C10 on C11 axial; S17 on C16 equatorial | 0.95 |
| 4 | H19-N1-C2-C3 156°; C5-C6-C7-C8 86°; C6-C7-C8-C9 176°; C7-C8-C9-C10 -179°; C10 on C11 axial; S17 on C16 equatorial | 1.18 |
| 5 | H19-N1-C2-C3 27°; C5-C6-C7-C8 -87°; C6-C7-C8-C9 178°; C7-C8-C9-C10 60°; C10 on C11 axial; S17 on C16 equatorial | 2.16 |

**Nc1cccc(CC[C@@H]2C[C@@H]3CCCS[C@H]3S2)c1**

| conformer | shape | relative energy (kcal/mol) |
| --- | --- | --- |
| 1 | H19-N1-C2-C3 -27°; C5-C6-C7-C8 -100°; C6-C7-C8-C9 60°; C7-C8-C9-C10 -179°; C10 on C11 equatorial; S17 on C16 equatorial | 0.00 |
| 2 | H19-N1-C2-C3 26°; C5-C6-C7-C8 90°; C6-C7-C8-C9 178°; C7-C8-C9-C10 -178°; C10 on C11 equatorial; S17 on C16 equatorial | 0.86 |
| 3 | H19-N1-C2-C3 155°; C5-C6-C7-C8 -66°; C6-C7-C8-C9 -59°; C7-C8-C9-C10 -62°; C10 on C11 equatorial; S17 on C16 equatorial | 1.05 |
| 4 | H19-N1-C2-C3 27°; C5-C6-C7-C8 65°; C6-C7-C8-C9 63°; C7-C8-C9-C10 -79°; C10 on C11 equatorial; S17 on C16 equatorial | 1.27 |
| 5 | H19-N1-C2-C3 -155°; C5-C6-C7-C8 90°; C6-C7-C8-C9 -178°; C7-C8-C9-C10 -64°; C10 on C11 equatorial; S17 on C16 equatorial | 1.46 |

**Nc1cccc(CC[C@@H]2C[C@H]3CCCS[C@@H]3S2)c1**

| conformer | shape | relative energy (kcal/mol) |
| --- | --- | --- |
| 1 | H19-N1-C2-C3 159°; C5-C6-C7-C8 79°; C6-C7-C8-C9 60°; C7-C8-C9-C10 178°; C10 on C11 equatorial; S17 on C16 equatorial | 0.00 |
| 2 | H19-N1-C2-C3 -156°; C5-C6-C7-C8 -101°; C6-C7-C8-C9 60°; C7-C8-C9-C10 177°; C10 on C11 equatorial; S17 on C16 equatorial | 0.25 |
| 3 | H19-N1-C2-C3 157°; C5-C6-C7-C8 -87°; C6-C7-C8-C9 179°; C7-C8-C9-C10 -179°; C10 on C11 equatorial; S17 on C16 equatorial | 0.92 |
| 4 | H19-N1-C2-C3 156°; C5-C6-C7-C8 88°; C6-C7-C8-C9 178°; C7-C8-C9-C10 -179°; C10 on C11 equatorial; S17 on C16 equatorial | 1.01 |
| 5 | H19-N1-C2-C3 -157°; C5-C6-C7-C8 -126°; C6-C7-C8-C9 75°; C7-C8-C9-C10 -71°; C10 on C11 equatorial; S17 on C16 equatorial | 1.55 |

**Nc1cccc(CC[C@@H]2C[C@H]3CCCS[C@H]3S2)c1**

| conformer | shape | relative energy (kcal/mol) |
| --- | --- | --- |
| 1 | H19-N1-C2-C3 157°; C5-C6-C7-C8 -101°; C6-C7-C8-C9 58°; C7-C8-C9-C10 -178°; C10 on C11 equatorial; S17 on C16 axial | 0.00 |
| 2 | H19-N1-C2-C3 157°; C5-C6-C7-C8 115°; C6-C7-C8-C9 -57°; C7-C8-C9-C10 -61°; C10 on C11 equatorial; S17 on C16 axial | 0.78 |
| 3 | H19-N1-C2-C3 155°; C5-C6-C7-C8 89°; C6-C7-C8-C9 177°; C7-C8-C9-C10 -177°; C10 on C11 equatorial; S17 on C16 axial | 0.89 |
| 4 | H19-N1-C2-C3 27°; C5-C6-C7-C8 66°; C6-C7-C8-C9 60°; C7-C8-C9-C10 -80°; C10 on C11 equatorial; S17 on C16 axial | 1.48 |
| 5 | H19-N1-C2-C3 -156°; C5-C6-C7-C8 -89°; C6-C7-C8-C9 -178°; C7-C8-C9-C10 -65°; C10 on C11 equatorial; S17 on C16 axial | 1.56 |

**Nc1cccc(CCCc2ccnnn2)c1**

| conformer | shape | relative energy (kcal/mol) |
| --- | --- | --- |
| 1 | H17-N1-C2-C3 -25°; C5-C6-C7-C8 121°; C6-C7-C8-C9 -57°; C7-C8-C9-C10 77°; C8-C9-C10-C11 -121° | 0.00 |
| 2 | H17-N1-C2-C3 27°; C5-C6-C7-C8 62°; C6-C7-C8-C9 56°; C7-C8-C9-C10 -81°; C8-C9-C10-C11 120° | 1.57 |
| 3 | H17-N1-C2-C3 -25°; C5-C6-C7-C8 -61°; C6-C7-C8-C9 -52°; C7-C8-C9-C10 -57°; C8-C9-C10-C11 123° | 2.24 |
| 4 | H17-N1-C2-C3 156°; C5-C6-C7-C8 117°; C6-C7-C8-C9 -54°; C7-C8-C9-C10 -58°; C8-C9-C10-C11 123° | 2.64 |